Calculated conformers (isolated molecules, atoms numbered as in the SMILES, hydrogens last, machine-learned potential, ±0.4 kJ/mol):

C#Cc1scc([C@@](C)(COC)N(C)C)c1C(N)=O

| conformer | shape | ΔE (kJ/mol) |
| --- | --- | --- |
| 1 | C5-C6-C7-C8 4°; C6-C7-C9-O10 -162°; C7-C9-O10-C11 178°; C6-C7-N12-C13 -169°; C6-C15-C16-N17 -46°; hydrogen bond N17-H···N12 1.88 Å | 0.0 |
| 2 | C5-C6-C7-C8 -123°; C6-C7-C9-O10 180°; C7-C9-O10-C11 178°; C6-C7-N12-C13 -70°; C6-C15-C16-N17 48°; hydrogen bond N17-H···N12 1.90 Å | 1.6 |
| 3 | C5-C6-C7-C8 -15°; C6-C7-C9-O10 -55°; C7-C9-O10-C11 174°; C6-C7-N12-C13 71°; C6-C15-C16-N17 -120° | 2.1 |
| 4 | C5-C6-C7-C8 -101°; C6-C7-C9-O10 -72°; C7-C9-O10-C11 -178°; C6-C7-N12-C13 159°; C6-C15-C16-N17 120° | 4.2 |
| 5 | C5-C6-C7-C8 2°; C6-C7-C9-O10 -61°; C7-C9-O10-C11 98°; C6-C7-N12-C13 66°; C6-C15-C16-N17 -50°; hydrogen bond N17-H···N12 1.89 Å | 4.9 |

C#C[C@@H](O)C(=O)OCC(F)(F)F

| conformer | shape | ΔE (kJ/mol) |
| --- | --- | --- |
| 1 | C2-C3-O4-H15 90°; C2-C3-C5-O6 -105°; C3-C5-O7-C8 -177°; C5-O7-C8-C9 177°; O7-C8-C9-F10 60°; hydrogen bond O4-H···O6 2.19 Å | 0.0 |
| 2 | C2-C3-O4-H15 91°; C2-C3-C5-O6 -106°; C3-C5-O7-C8 -174°; C5-O7-C8-C9 100°; O7-C8-C9-F10 -59°; hydrogen bond O4-H···O6 2.19 Å | 0.3 |
| 3 | C2-C3-O4-H15 92°; C2-C3-C5-O6 -105°; C3-C5-O7-C8 -177°; C5-O7-C8-C9 -104°; O7-C8-C9-F10 -61°; hydrogen bond O4-H···O6 2.18 Å | 0.5 |
| 4 | C2-C3-O4-H15 59°; C2-C3-C5-O6 95°; C3-C5-O7-C8 178°; C5-O7-C8-C9 179°; O7-C8-C9-F10 61° | 5.9 |
| 5 | C2-C3-O4-H15 57°; C2-C3-C5-O6 97°; C3-C5-O7-C8 176°; C5-O7-C8-C9 -105°; O7-C8-C9-F10 -60° | 6.5 |

CC(=O)OCN(C)C(=O)CC(C)(C)C

| conformer | shape | ΔE (kJ/mol) |
| --- | --- | --- |
| 1 | C1-C2-O4-C5 -177°; C2-O4-C5-N6 85°; O4-C5-N6-C7 -93°; C5-N6-C8-O9 -171°; N6-C8-C10-C11 -177° | 0.0 |
| 2 | C1-C2-O4-C5 180°; C2-O4-C5-N6 -86°; O4-C5-N6-C7 92°; C5-N6-C8-O9 -2°; N6-C8-C10-C11 -178° | 2.2 |
| 3 | C1-C2-O4-C5 180°; C2-O4-C5-N6 -180°; O4-C5-N6-C7 -78°; C5-N6-C8-O9 -166°; N6-C8-C10-C11 178° | 2.4 |
| 4 | C1-C2-O4-C5 180°; C2-O4-C5-N6 -177°; O4-C5-N6-C7 -80°; C5-N6-C8-O9 -168°; N6-C8-C10-C11 97° | 3.2 |
| 5 | C1-C2-O4-C5 -176°; C2-O4-C5-N6 162°; O4-C5-N6-C7 65°; C5-N6-C8-O9 165°; N6-C8-C10-C11 109° | 3.5 |

CC(=O)OCC[C@@H](C)C(C)=O

| conformer | shape | ΔE (kJ/mol) |
| --- | --- | --- |
| 1 | C1-C2-O4-C5 -172°; C2-O4-C5-C6 82°; O4-C5-C6-C7 57°; C5-C6-C7-C8 169°; C6-C7-C9-C10 132° | 0.0 |
| 2 | C1-C2-O4-C5 -180°; C2-O4-C5-C6 -81°; O4-C5-C6-C7 -54°; C5-C6-C7-C8 178°; C6-C7-C9-C10 153° | 3.5 |
| 3 | C1-C2-O4-C5 -180°; C2-O4-C5-C6 -81°; O4-C5-C6-C7 178°; C5-C6-C7-C8 175°; C6-C7-C9-C10 -49° | 5.3 |
| 4 | C1-C2-O4-C5 -179°; C2-O4-C5-C6 178°; O4-C5-C6-C7 59°; C5-C6-C7-C8 163°; C6-C7-C9-C10 130° | 5.6 |
| 5 | C1-C2-O4-C5 179°; C2-O4-C5-C6 82°; O4-C5-C6-C7 -177°; C5-C6-C7-C8 175°; C6-C7-C9-C10 155° | 6.1 |

C#COB(O)C1Cc2nn[nH]c2C1

| conformer | shape | ΔE (kJ/mol) |
| --- | --- | --- |
| 1 | C2-O3-B4-O5 1°; O3-B4-O5-H15 0°; O3-B4-C6-C7 63° | 0.0 |
| 2 | C2-O3-B4-O5 -1°; O3-B4-O5-H15 1°; O3-B4-C6-C7 173° | 1.0 |
| 3 | C2-O3-B4-O5 -1°; O3-B4-O5-H15 1°; O3-B4-C6-C7 -91° | 1.6 |
| 4 | C2-O3-B4-O5 179°; O3-B4-O5-H15 1°; O3-B4-C6-C7 -70° | 3.0 |
| 5 | C2-O3-B4-O5 -179°; O3-B4-O5-H15 1°; O3-B4-C6-C7 -63° | 4.8 |